Heats of reaction, calculated (isolated molecules, 298.15 K, from a machine-learned potential, ±0.6 kcal/mol)

reaction: type | ΔH (kcal/mol) | ΔG (kcal/mol)
- CC(C)(CBr)C(F)(F)F + methane (C) ⇌ CC(C)(C)CBr + fluoroform (FC(F)F): exchange of groups with methane | 7.2 | 5.5
- CC(C)(CBr)C(F)(F)F + ammonia (N) ⇌ CC(C)(CN)C(F)(F)F + hydrogen bromide (Br): exchange of bromine for amino | 4.5 | 5.1
- CC(C)(CBr)C(F)(F)F + chlorine (ClCl) ⇌ CC(C)(C(Cl)Br)C(F)(F)F + hydrogen chloride (Cl): chlorination of a saturated carbon | -22.4 | -21.4
- CC(C)(CBr)C(F)(F)F + hydrogen chloride (Cl) ⇌ CC(C)(CCl)C(F)(F)F + hydrogen bromide (Br): exchange of bromine for chlorine | 2.1 | 2.0